Calculated reaction thermochemistry (isolated molecules, 298.15 K, ±0.8 kcal/mol)

{"reaction": "CC(=O)c1cnc(C#N)cn1 + O ⇌ CC(O)(O)c1cnc(C#N)cn1", "type": "hydration of the carbonyl group", "heat_of_reaction_kcal_per_mol": -4.8, "gibbs_energy_of_reaction_kcal_per_mol": 7.1, "log10_k": -5.2}
{"reaction": "CC(=O)c1cnc(C#N)cn1 + CN ⇌ CN=C(C)c1cnc(C#N)cn1 + O", "type": "imine formation with methylamine", "heat_of_reaction_kcal_per_mol": -3.3, "gibbs_energy_of_reaction_kcal_per_mol": -2.3, "log10_k": 1.7}
{"reaction": "CC(=O)c1cnc(C#N)cn1 + NO ⇌ CC(=NO)c1cnc(C#N)cn1 + O", "type": "oxime formation", "heat_of_reaction_kcal_per_mol": -12.8, "gibbs_energy_of_reaction_kcal_per_mol": -11.3, "log10_k": 8.3}
{"reaction": "CC(=O)c1cnc(C#N)cn1 + CO ⇌ COC(C)(O)c1cnc(C#N)cn1", "type": "addition of methanol to the carbonyl group", "heat_of_reaction_kcal_per_mol": -9.5, "gibbs_energy_of_reaction_kcal_per_mol": 4.0, "log10_k": -2.9}
{"reaction": "C#Cc1ccccc1Cc1ccccc1 + ClCl ⇌ C#Cc1cccc(Cl)c1Cc1ccccc1 + Cl", "type": "chlorination of the aromatic ring", "heat_of_reaction_kcal_per_mol": -29.2, "gibbs_energy_of_reaction_kcal_per_mol": -28.2, "log10_k": 20.7}
{"reaction": "C#Cc1ccccc1Cc1ccccc1 + ClCl ⇌ C#Cc1ccccc1C(Cl)c1ccccc1 + Cl", "type": "chlorination of a saturated carbon", "heat_of_reaction_kcal_per_mol": -27.4, "gibbs_energy_of_reaction_kcal_per_mol": -26.5, "log10_k": 19.4}
{"reaction": "C#Cc1ccccc1Cc1ccccc1 + C ⇌ C#C + Cc1ccccc1Cc1ccccc1", "type": "exchange of groups with methane", "heat_of_reaction_kcal_per_mol": 8.3, "gibbs_energy_of_reaction_kcal_per_mol": 8.2, "log10_k": -6.0}
{"reaction": "C#Cc1ccccc1Cc1ccccc1 + C ⇌ C#Cc1ccccc1C + Cc1ccccc1", "type": "exchange of groups with methane", "heat_of_reaction_kcal_per_mol": 2.5, "gibbs_energy_of_reaction_kcal_per_mol": -0.9, "log10_k": 0.7}
{"reaction": "O=C1CC(Br)CCN1O ⇌ O=C1CC=CCN1O + Br", "type": "loss of hydrogen bromide", "heat_of_reaction_kcal_per_mol": 16.2, "gibbs_energy_of_reaction_kcal_per_mol": 4.5, "log10_k": -3.3}
{"reaction": "O=C1CC(Br)CCN1O + Cl ⇌ O=C1CC(Cl)CCN1O + Br", "type": "exchange of bromine for chlorine", "heat_of_reaction_kcal_per_mol": 1.8, "gibbs_energy_of_reaction_kcal_per_mol": 1.8, "log10_k": -1.3}
{"reaction": "O=C1CC(Br)CCN1O + ClCl ⇌ O=C1C(Cl)C(Br)CCN1O + Cl", "type": "chlorination of a saturated carbon", "heat_of_reaction_kcal_per_mol": -26.2, "gibbs_energy_of_reaction_kcal_per_mol": -25.6, "log10_k": 18.8}
{"reaction": "O=C1CC(Br)CCN1O + ClCl ⇌ O=C1CC(Cl)(Br)CCN1O + Cl", "type": "chlorination of a saturated carbon", "heat_of_reaction_kcal_per_mol": -27.2, "gibbs_energy_of_reaction_kcal_per_mol": -26.4, "log10_k": 19.4}
{"reaction": "COC(=O)CNS(=O)(=O)CF + ClCl ⇌ O=C(CNS(=O)(=O)CF)OCCl + Cl", "type": "chlorination of a saturated carbon", "heat_of_reaction_kcal_per_mol": -27.1, "gibbs_energy_of_reaction_kcal_per_mol": -26.1, "log10_k": 19.1}
{"reaction": "COC(=O)CNS(=O)(=O)CF + ClCl ⇌ COC(=O)CNS(=O)(=O)C(F)Cl + Cl", "type": "chlorination of a saturated carbon", "heat_of_reaction_kcal_per_mol": -26.1, "gibbs_energy_of_reaction_kcal_per_mol": -25.4, "log10_k": 18.6}
{"reaction": "COC(=O)CNS(=O)(=O)CF + C ⇌ CCNS(=O)(=O)CF + COC=O", "type": "exchange of groups with methane", "heat_of_reaction_kcal_per_mol": 8.8, "gibbs_energy_of_reaction_kcal_per_mol": 6.0, "log10_k": -4.4}
{"reaction": "COC(=O)CNS(=O)(=O)CF + O ⇌ CO + O=C(O)CNS(=O)(=O)CF", "type": "hydrolysis of the C(=O)-O bond", "heat_of_reaction_kcal_per_mol": 5.5, "gibbs_energy_of_reaction_kcal_per_mol": 4.2, "log10_k": -3.1}
{"reaction": "FC(F)(F)N1CCC(c2ccccc2)C1 + ClCl ⇌ FC(F)(F)N1CCC(c2ccc(Cl)cc2)C1 + Cl", "type": "chlorination of the aromatic ring", "heat_of_reaction_kcal_per_mol": -29.3, "gibbs_energy_of_reaction_kcal_per_mol": -28.6, "log10_k": 21.0}
{"reaction": "FC(F)(F)N1CCC(c2ccccc2)C1 + O[N+](=O)[O-] ⇌ O=[N+]([O-])c1ccc(C2CCN(C(F)(F)F)C2)cc1 + O", "type": "nitration of the aromatic ring with nitric acid", "heat_of_reaction_kcal_per_mol": -30.7, "gibbs_energy_of_reaction_kcal_per_mol": -29.1, "log10_k": 21.3}
{"reaction": "FC(F)(F)N1CCC(c2ccccc2)C1 + ClCl ⇌ FC(F)(F)N1CCC(c2ccccc2Cl)C1 + Cl", "type": "chlorination of the aromatic ring", "heat_of_reaction_kcal_per_mol": -29.2, "gibbs_energy_of_reaction_kcal_per_mol": -28.4, "log10_k": 20.8}
{"reaction": "FC(F)(F)N1CCC(c2ccccc2)C1 + O[N+](=O)[O-] ⇌ O=[N+]([O-])c1cccc(C2CCN(C(F)(F)F)C2)c1 + O", "type": "nitration of the aromatic ring with nitric acid", "heat_of_reaction_kcal_per_mol": -30.6, "gibbs_energy_of_reaction_kcal_per_mol": -28.9, "log10_k": 21.2}
{"reaction": "N#CCC1CC(=O)N1 + C ⇌ CC#N + CC1CC(=O)N1", "type": "exchange of groups with methane", "heat_of_reaction_kcal_per_mol": 0.5, "gibbs_energy_of_reaction_kcal_per_mol": -0.7, "log10_k": 0.5}
{"reaction": "N#CCC1CC(=O)N1 + O ⇌ NC(=O)CC1CC(=O)N1", "type": "addition of water to the C≡N bond", "heat_of_reaction_kcal_per_mol": -19.5, "gibbs_energy_of_reaction_kcal_per_mol": -8.4, "log10_k": 6.1}
{"reaction": "N#CCC1CC(=O)N1 + ClCl ⇌ N#CC(Cl)C1CC(=O)N1 + Cl", "type": "chlorination of a saturated carbon", "heat_of_reaction_kcal_per_mol": -23.7, "gibbs_energy_of_reaction_kcal_per_mol": -23.1, "log10_k": 16.9}
{"reaction": "N#CCC1CC(=O)N1 + ClCl ⇌ N#CCC1NC(=O)C1Cl + Cl", "type": "chlorination of a saturated carbon", "heat_of_reaction_kcal_per_mol": -25.9, "gibbs_energy_of_reaction_kcal_per_mol": -25.4, "log10_k": 18.6}
{"reaction": "CC(C)C1CC(S(C)(=O)=O)Cc2nccnc21 + ClCl ⇌ CC(C)C1CC(S(C)(=O)=O)Cc2nc(Cl)cnc21 + Cl", "type": "chlorination of the aromatic ring", "heat_of_reaction_kcal_per_mol": -29.6, "gibbs_energy_of_reaction_kcal_per_mol": -29.0, "log10_k": 21.3}
{"reaction": "CC(C)C1CC(S(C)(=O)=O)Cc2nccnc21 + O[N+](=O)[O-] ⇌ CC(C)C1CC(S(C)(=O)=O)Cc2ncc([N+](=O)[O-])nc21 + O", "type": "nitration of the aromatic ring with nitric acid", "heat_of_reaction_kcal_per_mol": -27.2, "gibbs_energy_of_reaction_kcal_per_mol": -25.6, "log10_k": 18.8}
{"reaction": "CC(C)C1CC(S(C)(=O)=O)Cc2nccnc21 + ClCl ⇌ CC(C)C1CC(S(C)(=O)=O)Cc2ncc(Cl)nc21 + Cl", "type": "chlorination of the aromatic ring", "heat_of_reaction_kcal_per_mol": -29.8, "gibbs_energy_of_reaction_kcal_per_mol": -29.2, "log10_k": 21.4}
{"reaction": "CC(C)C1CC(S(C)(=O)=O)Cc2nccnc21 + C ⇌ CC1CC(S(C)(=O)=O)Cc2nccnc21 + CCC", "type": "exchange of groups with methane", "heat_of_reaction_kcal_per_mol": 3.6, "gibbs_energy_of_reaction_kcal_per_mol": 1.5, "log10_k": -1.1}
{"reaction": "CS(=O)(=O)c1cccc(CCC(=O)O)c1 + ClCl ⇌ CS(=O)(=O)c1cccc(CC(Cl)C(=O)O)c1 + Cl", "type": "chlorination of a saturated carbon", "heat_of_reaction_kcal_per_mol": -25.6, "gibbs_energy_of_reaction_kcal_per_mol": -25.0, "log10_k": 18.3}
{"reaction": "CS(=O)(=O)c1cccc(CCC(=O)O)c1 + ClCl ⇌ CS(=O)(=O)c1cc(CCC(=O)O)ccc1Cl + Cl", "type": "chlorination of the aromatic ring", "heat_of_reaction_kcal_per_mol": -25.7, "gibbs_energy_of_reaction_kcal_per_mol": -24.9, "log10_k": 18.3}
{"reaction": "CS(=O)(=O)c1cccc(CCC(=O)O)c1 ⇌ CCc1cccc(S(C)(=O)=O)c1 + O=C=O", "type": "loss of carbon dioxide", "heat_of_reaction_kcal_per_mol": -6.2, "gibbs_energy_of_reaction_kcal_per_mol": -17.6, "log10_k": 12.9}
{"reaction": "CS(=O)(=O)c1cccc(CCC(=O)O)c1 + C ⇌ CCCc1cccc(S(C)(=O)=O)c1 + O=CO", "type": "exchange of groups with methane", "heat_of_reaction_kcal_per_mol": 10.0, "gibbs_energy_of_reaction_kcal_per_mol": 7.3, "log10_k": -5.3}
{"reaction": "CSc1cccc(NC[N+](=O)[O-])c1 + O[N+](=O)[O-] ⇌ CSc1cc(NC[N+](=O)[O-])cc([N+](=O)[O-])c1 + O", "type": "nitration of the aromatic ring with nitric acid", "heat_of_reaction_kcal_per_mol": -29.8, "gibbs_energy_of_reaction_kcal_per_mol": -28.3, "log10_k": 20.7}
{"reaction": "CSc1cccc(NC[N+](=O)[O-])c1 + ClCl ⇌ CSc1cccc(NC(Cl)[N+](=O)[O-])c1 + Cl", "type": "chlorination of a saturated carbon", "heat_of_reaction_kcal_per_mol": -24.6, "gibbs_energy_of_reaction_kcal_per_mol": -24.0, "log10_k": 17.6}
{"reaction": "CSc1cccc(NC[N+](=O)[O-])c1 + O[N+](=O)[O-] ⇌ CSc1cccc(NC[N+](=O)[O-])c1[N+](=O)[O-] + O", "type": "nitration of the aromatic ring with nitric acid", "heat_of_reaction_kcal_per_mol": -26.3, "gibbs_energy_of_reaction_kcal_per_mol": -24.0, "log10_k": 17.6}
{"reaction": "CSc1cccc(NC[N+](=O)[O-])c1 + ClCl ⇌ CSc1ccc(Cl)c(NC[N+](=O)[O-])c1 + Cl", "type": "chlorination of the aromatic ring", "heat_of_reaction_kcal_per_mol": -29.8, "gibbs_energy_of_reaction_kcal_per_mol": -29.1, "log10_k": 21.3}
{"reaction": "CC1CCC(F)C1 + ClCl ⇌ CC1(Cl)CCC(F)C1 + Cl", "type": "chlorination of a saturated carbon", "heat_of_reaction_kcal_per_mol": -33.2, "gibbs_energy_of_reaction_kcal_per_mol": -32.1, "log10_k": 23.5}
{"reaction": "CC1CCC(F)C1 + ClCl ⇌ CC1CC(F)CC1Cl + Cl", "type": "chlorination of a saturated carbon", "heat_of_reaction_kcal_per_mol": -31.1, "gibbs_energy_of_reaction_kcal_per_mol": -30.4, "log10_k": 22.3}
{"reaction": "NC(=O)c1c[nH]c2cc(CO)ccc12 + O[N+](=O)[O-] ⇌ NC(=O)c1c[nH]c2cc(CO)c([N+](=O)[O-])cc12 + O", "type": "nitration of the aromatic ring with nitric acid", "heat_of_reaction_kcal_per_mol": -30.3, "gibbs_energy_of_reaction_kcal_per_mol": -28.1, "log10_k": 20.6}
{"reaction": "NC(=O)c1c[nH]c2cc(CO)ccc12 + O ⇌ N + O=C(O)c1c[nH]c2cc(CO)ccc12", "type": "hydrolysis of the C(=O)-N bond", "heat_of_reaction_kcal_per_mol": -0.9, "gibbs_energy_of_reaction_kcal_per_mol": -0.9, "log10_k": 0.7}
{"reaction": "NC(=O)c1c[nH]c2cc(CO)ccc12 + ClCl ⇌ NC(=O)c1c[nH]c2cc(C(O)Cl)ccc12 + Cl", "type": "chlorination of a saturated carbon", "heat_of_reaction_kcal_per_mol": -33.3, "gibbs_energy_of_reaction_kcal_per_mol": -32.4, "log10_k": 23.7}
{"reaction": "NC(=O)c1c[nH]c2cc(CO)ccc12 + O[N+](=O)[O-] ⇌ NC(=O)c1c[nH]c2cc(CO)cc([N+](=O)[O-])c12 + O", "type": "nitration of the aromatic ring with nitric acid", "heat_of_reaction_kcal_per_mol": -25.2, "gibbs_energy_of_reaction_kcal_per_mol": -23.7, "log10_k": 17.4}